# Computed conformers (gas phase, atoms numbered as in the SMILES, hydrogens last, machine-learned potential, ±0.4 kJ/mol)

## CSc1ccoc1N(CC1CCCCCC1)C(=O)C1CCCCC1

conformer: shape, energy above the lowest (kJ/mol)
- 1: C1-S2-C3-C4 -59°; O6-C7-N8-C9 63°; C7-N8-C9-C10 100°; N8-C9-C10-C11 -61°; C7-N8-C17-O18 171°; C17 on C19 equatorial, 0.00
- 2: C1-S2-C3-C4 6°; O6-C7-N8-C9 83°; C7-N8-C9-C10 -77°; N8-C9-C10-C11 171°; C7-N8-C17-O18 -176°; C17 on C19 axial, 12.92
- 3: C1-S2-C3-C4 63°; O6-C7-N8-C9 65°; C7-N8-C9-C10 101°; N8-C9-C10-C11 157°; C7-N8-C17-O18 -176°; C17 on C19 axial, 15.64
- 4: C1-S2-C3-C4 137°; O6-C7-N8-C9 114°; C7-N8-C9-C10 -65°; N8-C9-C10-C11 174°; C7-N8-C17-O18 178°; C17 on C19 equatorial, 16.64
- 5: C1-S2-C3-C4 -125°; O6-C7-N8-C9 -105°; C7-N8-C9-C10 67°; N8-C9-C10-C11 -171°; C7-N8-C17-O18 -177°, 19.81

## CSc1ccsc1C(=O)Nc1ccccc1

- 1: C1-S2-C3-C4 104°; S6-C7-C8-O9 -10°; C7-C8-N10-C11 180°; C8-N10-C11-C12 177°, 0.00
- 2: C1-S2-C3-C4 107°; S6-C7-C8-O9 -142°; C7-C8-N10-C11 -178°; C8-N10-C11-C12 1°, 17.55

## CSc1ccsc1O[C@@H](C)OC[C@@H]1CC(NO)(NO)CS1

- 1: C1-S2-C3-C4 -22°; S6-C7-O8-C9 -21°; C7-O8-C9-C10 -61°; O8-C9-O11-C12 86°; C9-O11-C12-C13 -62°, 0.00
- 2: C1-S2-C3-C4 -128°; S6-C7-O8-C9 -61°; C7-O8-C9-C10 114°; O8-C9-O11-C12 68°; C9-O11-C12-C13 -163°, 14.07
- 3: C1-S2-C3-C4 73°; S6-C7-O8-C9 122°; C7-O8-C9-C10 157°; O8-C9-O11-C12 79°; C9-O11-C12-C13 80°, 15.14
- 4: C1-S2-C3-C4 122°; S6-C7-O8-C9 72°; C7-O8-C9-C10 85°; O8-C9-O11-C12 67°; C9-O11-C12-C13 172°, 16.95
- 5: C1-S2-C3-C4 122°; S6-C7-O8-C9 73°; C7-O8-C9-C10 95°; O8-C9-O11-C12 66°; C9-O11-C12-C13 175°, 17.69